Geometry (calculated, gas phase, Å, at the energy minimum)

19
C7H10BrN
C -1.099 0.596 -0.264
C -0.251 -1.720 -1.011
C 0.952 1.340 0.760
H 2.225 0.021 -0.441
C -0.653 -2.315 0.265
H -1.964 -0.028 -0.040
C 0.072 -0.230 -0.857
H 0.311 0.144 -1.851
N -0.964 -2.737 1.295
H 1.548 1.544 1.642
H 0.616 -2.265 -1.385
C -0.544 1.251 1.007
Br 1.347 2.831 -0.457
H -0.999 2.210 1.240
C 1.268 0.022 0.076
H 1.300 -0.745 0.857
H -1.415 1.355 -0.976
H -1.062 -1.864 -1.724
H -0.688 0.587 1.863

Structure: N#CC[C@H]1CC[C@H](Br)C1

19
C7H10BrN
C -1.443 0.774 -0.865
C 1.244 -1.221 0.112
C 0.773 -0.932 1.527
H -0.726 0.525 2.181
N -1.002 2.292 -2.953
C -1.221 1.618 -2.039
H 0.907 -0.032 -1.695
C 1.019 0.094 -0.620
H -1.679 -0.236 -1.203
H 0.023 1.769 0.325
H -1.339 -0.760 1.148
H 0.615 -1.828 2.121
H 1.548 -0.332 2.012
H 1.901 0.717 -0.458
H 2.257 -1.602 0.038
H -2.311 1.155 -0.326
C -0.216 0.742 0.050
C -0.490 -0.097 1.319
Br 0.139 -2.645 -0.675

Structure: N#CC[C@H]1CC[C@@H](Br)C1

22
C8H11F2N
H -2.163 -1.377 1.460
C -1.229 -1.735 1.027
N -0.023 -3.281 2.764
H 1.689 -1.415 0.670
C 0.200 1.068 -1.109
F 0.203 2.660 0.632
H 2.185 0.178 -1.460
H 0.108 1.045 -2.194
C 0.983 -0.974 -0.030
H -1.727 1.002 -0.043
H 1.117 3.051 -1.087
H -0.118 0.037 1.503
C -0.573 -2.608 2.001
F -0.864 3.168 -1.203
C 1.480 0.333 -0.646
C -0.979 0.322 -0.447
H 1.985 0.922 0.121
H -1.483 -2.333 0.149
C -0.336 -0.567 0.619
H 0.783 -1.711 -0.814
H -1.473 -0.308 -1.189
C 0.235 2.523 -0.725

Structure: N#CC[C@H]1CC[C@H](C(F)F)C1